Computed bond lengths and angles (gas phase, atoms numbered as in the SMILES, hydrogens last)

C=C[C@@H]1C[C@H](OCc2cnccc2C(C)=O)[C@H](N)N1

bond: length (Å)
C1=C2: 1.332
C2-C3: 1.495
C3-C4: 1.557
C4-C5: 1.520
C5-O6: 1.422
O6-C7: 1.412
C7-C8: 1.505
C8:C9: 1.397
C9:N10: 1.335
N10:C11: 1.332
C11:C12: 1.387
C12:C13: 1.394
C13-C14: 1.497
C14-C15: 1.508
C14=O16: 1.215
C5-C17: 1.524
C17-N18: 1.434
C17-N19: 1.475
N19-C3: 1.482
C13:C8: 1.405

angle: value (degrees)
C1-C2-C3: 124.3
C2-C3-C4: 112.4
C2-C3-N19: 110.8
C4-C3-N19: 106.1
C3-C4-C5: 104.2
C4-C5-O6: 111.4
C4-C5-C17: 101.8
O6-C5-C17: 106.9
C5-O6-C7: 112.0
O6-C7-C8: 109.4
C7-C8-C9: 119.6
C7-C8-C13: 123.2
C9-C8-C13: 117.2
C8-C9-N10: 124.8

C=C[C@@H]1C[C@@H](P(C)C)[C@@](C)(O)C1

bond: length (Å)
C1=C2: 1.332
C2-C3: 1.494
C3-C4: 1.556
C4-C5: 1.538
C5-P6: 1.847
P6-C7: 1.837
P6-C8: 1.836
C5-C9: 1.542
C9-C10: 1.516
C9-O11: 1.428
C9-C12: 1.521
C12-C3: 1.540

angle: value (degrees)
C1-C2-C3: 124.9
C2-C3-C4: 112.7
C2-C3-C12: 112.6
C4-C3-C12: 104.6
C3-C4-C5: 106.2
C4-C5-P6: 113.4
C4-C5-C9: 102.8
P6-C5-C9: 113.8
C5-P6-C7: 101.3
C5-P6-C8: 100.4
C7-P6-C8: 98.3
C5-C9-C10: 115.0
C5-C9-O11: 110.1
C5-C9-C12: 101.6

C=C[C@@H]1C[C@@H](P(C)C)[C@](C)(O)C1

bond: length (Å)
C1=C2: 1.332
C2-C3: 1.493
C3-C4: 1.557
C4-C5: 1.540
C5-P6: 1.847
P6-C7: 1.839
P6-C8: 1.836
C5-C9: 1.536
C9-C10: 1.522
C9-O11: 1.426
C9-C12: 1.531
C12-C3: 1.534

angle: value (degrees)
C1-C2-C3: 124.8
C2-C3-C4: 113.1
C2-C3-C12: 113.1
C4-C3-C12: 103.9
C3-C4-C5: 106.7
C4-C5-P6: 112.1
C4-C5-C9: 104.3
P6-C5-C9: 117.0
C5-P6-C7: 97.9
C5-P6-C8: 100.5
C7-P6-C8: 98.6
C5-C9-C10: 113.6
C5-C9-O11: 107.9
C5-C9-C12: 101.5

C=C[C@@H]1C[C@H](P(C)C)[C@@](C)(O)C1

bond: length (Å)
C1=C2: 1.332
C2-C3: 1.493
C3-C4: 1.539
C4-C5: 1.524
C5-P6: 1.847
P6-C7: 1.837
P6-C8: 1.838
C5-C9: 1.544
C9-C10: 1.523
C9-O11: 1.423
C9-C12: 1.541
C12-C3: 1.548

angle: value (degrees)
C1-C2-C3: 124.9
C2-C3-C4: 113.5
C2-C3-C12: 113.7
C4-C3-C12: 104.1
C3-C4-C5: 102.5
C4-C5-P6: 121.1
C4-C5-C9: 103.5
P6-C5-C9: 114.9
C5-P6-C7: 99.1
C5-P6-C8: 103.5
C7-P6-C8: 98.8
C5-C9-C10: 113.1
C5-C9-O11: 111.2
C5-C9-C12: 103.6

C=C[C@@H]1C[C@H](P(C)C)[C@]1(NC)Oc1nnc(Sc2cn[nH]c2)s1

bond: length (Å)
C1=C2: 1.333
C2-C3: 1.491
C3-C4: 1.543
C4-C5: 1.550
C5-P6: 1.847
P6-C7: 1.840
P6-C8: 1.836
C5-C9: 1.541
C9-N10: 1.406
N10-C11: 1.459
C9-O12: 1.488
O12-C13: 1.324
C13:N14: 1.297
N14:N15: 1.381
N15:C16: 1.293
C16-S17: 1.755
S17-C18: 1.746
C18:C19: 1.414
C19:N20: 1.324
N20:N21: 1.348
N21:C22: 1.344
C16:S23: 1.738
C9-C3: 1.557
S23:C13: 1.741
C22:C18: 1.382

angle: value (degrees)
C1-C2-C3: 124.8
C2-C3-C4: 120.5
C2-C3-C9: 121.0
C4-C3-C9: 88.5
C3-C4-C5: 88.9
C4-C5-P6: 123.6
C4-C5-C9: 88.7
P6-C5-C9: 121.0
C5-P6-C7: 97.2
C5-P6-C8: 103.3
C7-P6-C8: 98.3
C5-C9-N10: 118.4
C5-C9-O12: 104.2
C5-C9-C3: 88.7

C=C[C@@H]1C[C@@H](P(C)C)C[C@@]2(C)C[C@@H]2C1

bond: length (Å)
C1=C2: 1.333
C2-C3: 1.498
C3-C4: 1.552
C4-C5: 1.557
C5-P6: 1.860
P6-C7: 1.839
P6-C8: 1.839
C5-C9: 1.567
C9-C10: 1.508
C10-C11: 1.514
C10-C12: 1.515
C12-C13: 1.504
C13-C14: 1.497
C14-C3: 1.545
C13-C10: 1.499

angle: value (degrees)
C1-C2-C3: 124.7
C2-C3-C4: 108.8
C2-C3-C14: 110.6
C4-C3-C14: 114.1
C3-C4-C5: 121.6
C4-C5-P6: 111.0
C4-C5-C9: 118.2
P6-C5-C9: 108.9
C5-P6-C7: 98.7
C5-P6-C8: 100.6
C7-P6-C8: 98.2
C5-C9-C10: 110.1
C9-C10-C11: 115.0
C9-C10-C12: 126.5